# Calculated isomers of C11H12OS (isolated molecules, 298.15 K, ±0.02 eV)

isomer: enthalpy above the lowest of these (eV)
- COc1ccc(C=C=CSC)cc1: 2.035
- C=C[C@@H](O)S/C=C/c1ccccc1: 1.313
- CCc1cc2ccc(SC)cc2o1: 0.170
- O=C1[C@H](S)CC[C@@H]1c1ccccc1: 0.000